Calculated enthalpies of homolysis (isolated molecules, 298.15 K, ±2 kJ/mol)

**COC(=N)CSC**

bond: radicals formed | enthalpy of homolysis (kJ/mol)
C-O: [CH3] (methyl radical) + CSCC(=N)[O] | 340
C-O: C[O] (methoxy radical) + CSC[C]=N | 416
C-C: CO[C]=N + [CH2]SC | 366
C-S: [CH2]C(=N)OC + C[S] | 283
C-S: COC(=N)C[S] + [CH3] (methyl radical) | 312
C-H: [CH2]OC(=N)CSC + [H] (hydrogen atom) | 415
N-H: COC(=[N])CSC + [H] (hydrogen atom) | 416
C-H: COC(=N)[CH]SC + [H] (hydrogen atom) | 368
C-H: [CH2]SCC(=N)OC + [H] (hydrogen atom) | 397

**NC(=O)c1cc(S)cc(C(=O)O)c1**

C-N: [NH2] (amino radical) + O=[C]c1cc(S)cc(C(=O)O)c1 | 415
C-C: N[C]=O + O=C(O)c1c[c]cc(S)c1 | 423
C-S: NC(=O)c1c[c]cc(C(=O)O)c1 + [SH] (sulfanyl radical) | 368
C-C: NC(=O)c1c[c]cc(S)c1 + O=[C]O | 447
C-O: NC(=O)c1cc(S)cc([C]=O)c1 + [OH] (hydroxyl radical) | 461
N-H: [NH]C(=O)c1cc(S)cc(C(=O)O)c1 + [H] (hydrogen atom) | 466
C-H: NC(=O)c1[c]c(S)cc(C(=O)O)c1 + [H] (hydrogen atom) | 471
S-H: NC(=O)c1cc([S])cc(C(=O)O)c1 + [H] (hydrogen atom) | 344
C-H: NC(=O)c1cc(S)[c]c(C(=O)O)c1 + [H] (hydrogen atom) | 479
O-H: NC(=O)c1cc(S)cc(C([O])=O)c1 + [H] (hydrogen atom) | 461
C-H: NC(=O)c1[c]c(C(=O)O)cc(S)c1 + [H] (hydrogen atom) | 472